Computed tautomeric equilibria (isolated molecules, 298.15 K, ±1.2 kJ/mol):

| tautomer A | tautomer B | ΔH (A to B) (kJ/mol) | ΔG (A to B) (kJ/mol) | B at equilibrium (%) |
| --- | --- | --- | --- | --- |
| CC#CC=C=O | CC#CC#CO | 115.1 | 113.2 | <1 |